Relaxed molecules, calculated positions (Å). Atoms in the order of the SMILES, hydrogens last

18
C7H10O
C -0.249 0.560 -1.211
C -0.144 0.472 0.124
C 1.108 0.159 0.827
C 2.021 -0.750 0.465
C 1.965 -1.682 -0.704
C -1.326 0.758 1.000
C -2.663 1.056 0.365
O -1.201 0.753 2.209
H 0.611 0.420 -1.849
H -1.187 0.798 -1.692
H 1.259 0.698 1.754
H 2.892 -0.846 1.104
H 0.955 -1.788 -1.093
H 2.605 -1.334 -1.519
H 2.331 -2.667 -0.414
H -2.972 0.242 -0.289
H -3.393 1.189 1.156
H -2.609 1.964 -0.236

SMILES: C=C(/C=C\C)C(C)=O

23
C6H11NO4S
C -2.822 0.065 1.559
N -1.609 0.814 1.284
C -0.920 0.679 0.236
C 0.323 1.495 0.025
C 1.560 0.633 0.048
O 1.601 -0.499 0.465
O 2.617 1.294 -0.421
C 3.841 0.546 -0.408
S -1.293 -0.441 -1.162
C -1.044 -2.055 -0.496
O -0.274 -0.200 -2.143
O -2.676 -0.293 -1.515
H -3.563 0.771 1.929
H -3.239 -0.472 0.710
H -2.601 -0.623 2.375
H 0.290 2.027 -0.924
H 0.388 2.222 0.833
H 4.593 1.218 -0.804
H 4.087 0.245 0.606
H 3.743 -0.336 -1.033
H -1.213 -2.735 -1.328
H -1.769 -2.234 0.294
H -0.024 -2.117 -0.130

SMILES: C/N=C(/CC(=O)OC)S(C)(=O)=O